Calculated forces (±0.009 eV/Å), one bond to hydrogen stretched or pressed. Atoms in the order of the SMILES, hydrogens last

molecule	bond	relaxed length (Å)	length (Å)	force on H, away from its neighbour (eV/Å)	energy above the relaxed shape (eV)
OB(O)[C@@H]1C[C@@H]1CF	O3–H10	0.95	0.88	5.33	0.19
N[C@H]1C=C[C@@H](c2ccc(F)cc2)C=C1	N1–H15	1.01	1.32	-5.25	1.10